Geometry, calculated (isolated molecules, Å, at the energy minimum)

18
C6H10O2
H -1.0031 -2.4473 -2.6982
H 1.5576 2.1564 1.0570
C -0.7449 -0.0246 -1.4292
O 0.1125 0.7184 0.6613
H -0.3169 1.0363 3.0350
H 2.0327 0.4874 1.4118
O 1.4239 1.8002 3.7198
C 0.4699 0.5025 -0.6909
C -1.1954 -1.3533 -0.9076
H -1.4621 -1.3923 0.1415
H 1.2922 -0.2205 -0.7445
C -1.2637 -2.4588 -1.6474
H -0.5011 -0.1055 -2.4897
C 0.7222 1.3562 2.8471
H -1.5449 0.7121 -1.3278
H 0.8131 1.4429 -1.1365
C 1.1911 1.1906 1.4238
H -1.5831 -3.4007 -1.2256

Structure: C=CCCOCC=O

20
C6H12O2
H 1.4581 1.9813 -0.9008
O 1.0807 -0.2622 -3.3709
C 1.7584 0.7321 -2.6291
C -1.1512 -0.6579 2.4868
C -0.3384 -0.9147 1.2572
H -0.8289 -1.6603 0.6311
H -0.0263 1.5998 -1.8104
H 0.6453 -1.3042 1.5273
H 0.7970 -0.9238 -2.7345
H 1.9468 1.5627 -3.3066
H -0.7251 0.0217 3.2177
H 2.7187 0.3583 -2.2626
O 0.7092 0.0694 -0.6383
C 0.9308 1.1989 -1.4589
H 0.3163 1.1353 1.0807
C -2.3492 -1.1905 2.7209
H -1.1002 0.7351 0.0969
C -0.1364 0.3558 0.4554
H -2.8058 -1.8725 2.0157
H -2.8997 -0.9642 3.6224

Structure: C=CCCOCCO

29
C12H16O
H -4.8017 -0.6373 2.1224
H 3.5204 1.2793 -3.4576
C -3.8254 -0.2490 2.3762
C 0.0708 0.0247 0.0859
H 0.6673 -0.7307 1.9881
C 3.2489 -0.3102 -4.7814
H 2.9555 -1.3408 -4.9332
H -0.3431 -1.8279 1.0557
H -2.7977 -1.5297 0.9955
H -4.5766 1.1352 3.8371
C -1.3114 0.7290 3.0232
C -3.6999 0.7466 3.3388
C -2.4385 1.2355 3.6608
O 1.2196 -0.5039 -0.5371
H -0.3301 1.1076 3.2810
C -1.4244 -0.2709 2.0576
H -2.3325 2.0068 4.4108
C -2.6949 -0.7508 1.7406
H 0.7018 0.1181 -2.4362
C 2.7758 -0.4641 -2.3284
H 1.7212 1.2393 -1.5207
H 0.2280 1.0798 0.3435
H -0.7890 -0.0244 -0.5941
H 2.5664 -1.5119 -2.5438
C -0.2075 -0.7840 1.3395
H 3.5667 -0.4343 -1.5759
C 1.5389 0.1772 -1.7302
H 3.5734 0.2478 -5.6476
C 3.2181 0.2431 -3.5703

Structure: C=CCCOCCc1ccccc1

17
C5H10O2
C 2.1382 0.8130 2.0514
H -1.1039 1.0741 -0.9920
C 1.6182 0.2493 0.9622
H 1.7328 -0.8160 0.8030
C -0.5555 0.4657 -0.2708
O -0.4628 -0.8747 -0.7366
H 2.0382 1.8749 2.2364
H 0.7962 2.0536 0.1807
H -2.0185 -1.1267 -2.7435
C 0.8524 0.9965 -0.0841
H -2.3085 -1.3638 0.0227
H -1.1010 0.4803 0.6794
H -1.4924 -2.5448 -1.0487
H 2.6807 0.2315 2.7825
C -1.7057 -1.4902 -0.8786
H 1.3666 0.9238 -1.0452
O -2.4751 -0.9465 -1.9187

Structure: C=CCCOCO